# Bonds broken and formed, calculated (gas phase, 298.15 K, bond dissociation enthalpies in kJ/mol, ±2 kJ/mol)

Cc1cccc(C(=O)CO)c1 + CCl → CC + O=C(CO)c1cccc(Cl)c1: ΔH 4.1 kJ/mol
  broken: C-C in Cc1cccc(C(=O)CO)c1 434.0, C-Cl in CCl 349.7
  formed: C-C in CC 376.5, C-Cl in O=C(CO)c1cccc(Cl)c1 403.1